Calculated forces (eV/Å, ±0.009) and positions (Å), a distorted molecule. Atoms in the order of the SMILES, hydrogens last

C/C=C/COS(=O)(=O)O:

Energy above the relaxed shape: 0.368 eV

{"atoms": ["C", "C", "C", "C", "O", "S", "O", "O", "O", "H", "H", "H", "H", "H", "H", "H", "H"],
 "forces": [[-0.008, -0.014, 0.021], [0.021, 0.025, -0.02], [-0.038, 0.054, 0.085], [-1.766, 2.057, 5.547], [0.083, -0.004, 0.095], [0.008, 0.091, 0.045], [-0.02, -0.02, -0.007], [-0.032, -0.011, -0.042], [0.004, -0.001, -0.006], [0.0, -0.002, -0.009], [0.007, -0.001, -0.011], [0.0, -0.001, -0.004], [-0.005, -0.008, 0.006], [-0.019, -0.005, 0.011], [1.806, -2.182, -5.785], [-0.038, 0.027, 0.072], [-0.002, -0.005, 0.003]],
 "positions": [[-2.243, -1.33, -0.019], [-1.136, -0.48, -0.549], [-0.709, 0.65, 0.024], [0.371, 1.493, -0.566], [1.55, 1.554, 0.287], [2.412, 0.246, 0.408], [3.63, 0.626, 0.998], [2.338, -0.462, -0.821], [1.639, -0.579, 1.504], [-1.9, -2.348, 0.164], [-2.644, -0.925, 0.909], [-3.054, -1.395, -0.744], [-0.659, -0.802, -1.47], [-1.155, 0.995, 0.95], [0.637, 1.172, -1.428], [0.071, 2.534, -0.635], [0.819, -0.908, 1.105]]}